Geometry (calculated, gas phase, Å, at the energy minimum)

32
C10H19NOS
H 2.4515 0.6021 2.3179
C -2.0775 1.3075 -0.2436
C 1.9321 -0.7207 -0.0864
H 2.2309 -0.7875 3.3663
H -2.0168 -0.2946 1.1851
C 1.9333 -0.3565 2.4098
H 1.9734 -1.3831 -2.0282
H -1.8805 2.0522 -2.9315
H 3.2679 -1.8410 -1.1493
H 2.4418 0.2437 -0.2338
C -2.3540 1.0822 -2.7438
H 0.4733 1.4308 0.8986
H -3.1620 1.4182 -0.1541
S 0.0182 0.3159 -1.7111
C 0.4306 -0.4447 -0.1108
H -2.1844 -0.5324 -1.3609
H -0.0885 -1.0731 2.5408
H -3.4209 1.2503 -2.5972
H -1.6557 2.3068 -0.3772
N 2.2661 -1.7028 -1.1136
H 1.8778 -2.2565 1.3889
H 3.4267 -1.4357 1.2718
H -1.7990 1.2959 1.8882
H -1.3275 -0.0631 -3.9218
C -1.5305 0.6746 1.0310
C 0.4299 -0.1225 2.3758
O -2.2409 0.2318 -3.8674
C -1.7748 0.4747 -1.4780
H -0.0913 -1.4061 -0.0539
C 2.3459 -1.2760 1.2701
H 0.1234 0.5489 3.1807
C -0.0185 0.4607 1.0375
SMILES: N[C@@H]1CCC[C@@H]2CC[C@@H](CO)S[C@H]21

32
C10H19NOS
H -2.9987 -1.6794 -1.5128
C 0.1841 -0.4857 -0.8816
C 0.3976 -1.2605 0.4237
C -0.9565 -1.1005 -1.7105
H 1.6862 -1.3073 2.1410
H 2.2119 1.4731 -0.2982
C -2.0193 -1.9640 0.4013
H 0.6112 0.9442 2.2461
H -1.1940 -0.3542 1.5615
H 1.1032 -0.5208 -1.4763
H 0.4340 3.3430 1.3101
H -0.6327 -2.1219 -1.9389
C 1.4703 0.7645 1.5962
S -0.1531 1.2760 -0.5655
C 1.3611 1.6513 0.3664
H 2.2020 3.3613 1.3319
H -0.7155 -1.9493 2.1264
H 2.4930 -0.8574 0.6508
C 1.3313 3.1283 0.7192
H -1.5288 0.5056 -2.8285
N -1.2239 -0.4481 -2.9847
H -0.3753 -0.3861 -3.5339
C -0.8956 -1.3509 1.2305
C 1.5762 -0.7140 1.2309
H -2.9426 -1.9922 0.9808
C -2.2403 -1.1959 -0.8976
H 0.7399 3.6859 -1.0397
O 1.4116 3.9704 -0.4134
H -2.5999 -0.1870 -0.6740
H -1.7649 -3.0012 0.1622
H 2.3649 1.0548 2.1548
H 0.6630 -2.2821 0.1219
SMILES: N[C@@H]1CCC[C@@H]2CC[C@H](CO)S[C@@H]21

42
C11H23BN2O3S2
H -4.3639 1.8028 -2.9530
C -0.3275 -2.7927 -1.3623
C 2.2302 -0.0228 1.4766
S -0.5578 -2.7220 -3.1552
C 2.3418 2.3705 2.4651
S 1.1158 3.2728 1.4911
C -0.3737 2.2576 1.6752
C 0.8415 0.1146 0.8357
H -1.0321 1.0573 -1.3710
H -2.8781 -1.1986 -2.7194
H -2.2267 0.8824 -0.0907
H -0.7907 -0.3437 -3.5169
H 2.8162 -0.6892 0.8420
H 0.5935 -3.3139 -1.1115
H 1.8900 2.0080 3.3896
H 0.9271 0.7459 -0.0481
O -3.4027 -0.4154 -2.9325
B -3.0643 0.6276 -2.1345
H -0.9520 2.4810 0.7792
C -1.9124 0.4886 -1.0591
C -0.2348 -1.3245 -0.9025
N 0.5246 -0.6064 -1.9092
H -1.1909 -1.9182 1.5541
H -1.1460 0.2889 1.6808
H 2.1186 -0.5319 2.4393
H -1.1805 -3.2954 -0.9147
H 3.0726 3.1287 2.7453
H 0.1345 0.5266 2.8369
H -0.9442 2.6179 2.5310
H 0.4028 -1.9147 2.3232
H 0.0203 -3.1346 1.1239
C -0.1668 0.7524 1.8114
O -3.6986 1.8244 -2.2621
N 0.4422 -1.2267 0.3589
C 3.0308 1.2591 1.6829
H 3.9538 0.9904 2.2042
H 3.3227 1.6668 0.7131
H 0.8423 -0.8767 -3.9519
C -0.1223 -2.0884 1.3870
H 1.4946 -0.8732 -1.7970
C 0.0461 -0.9708 -3.2199
O -1.5962 -0.9043 -0.9351
SMILES: CN([C@@H]1CCCSCC1)[C@]1(OCB(O)O)CSCN1